Computed geometry and vibrations of C=CCCC(=O)SCC=C, C8H12OS (gas phase, Å, at the energy minimum)

Vibrational wavenumbers, cm⁻¹: 20, 43, 55, 77, 100, 128, 178, 244, 276, 315, 345, 413, 449, 494, 534, 613, 657, 731, 762, 838, 871, 913, 938, 938, 953, 994, 1012, 1022, 1031, 1059, 1120, 1157, 1204, 1241, 1264, 1270, 1319, 1320, 1361, 1381, 1439, 1459, 1463, 1467, 1486, 1690, 1695, 1740, 3040, 3051, 3068, 3089, 3103, 3129, 3141, 3144, 3158, 3175, 3236, 3239
Zero-point energy: 113.9 kcal/mol
Entropy at 298.15 K (vibrations below 60 cm^-1 counted as 60): 458.4 J/(mol K)
Rotational constants (GHz): 3.188, 0.461, 0.451

22
C=CCCC(=O)SCC=C
C -0.850 -1.133 3.964
C -1.000 -0.577 2.763
C -0.539 0.804 2.414
C 0.568 0.799 1.361
C 0.094 0.256 0.030
O -1.050 0.321 -0.352
S 1.396 -0.460 -0.935
C 0.458 -0.853 -2.437
C 0.262 0.338 -3.314
C 0.764 0.437 -4.543
H -0.383 -0.594 4.778
H -1.195 -2.137 4.166
H -1.476 -1.141 1.968
H -0.169 1.305 3.310
H -1.378 1.385 2.028
H 0.914 1.818 1.170
H 1.431 0.225 1.698
H 1.025 -1.632 -2.945
H -0.494 -1.260 -2.102
H -0.329 1.143 -2.895
H 1.355 -0.360 -4.976
H 0.594 1.316 -5.148